Reaction thermochemistry, computed (isolated molecules, 298.15 K, machine-learned potential, ±2 kJ/mol):

reaction,type,reaction enthalpy (kJ/mol)
CC1=CC2CCC1C2 + hydrogen bromide (Br) → CC1(Br)CC2CCC1C2,addition of hydrogen bromide to the C=C bond,-84.7
CC1=CC2CCC1C2 + water (O) → CC1C2CCC(C2)C1O,addition of water to the C=C bond,-49.9
CC1=CC2CCC1C2 + chlorine (ClCl) → CC1=CC2CC1CC2Cl + hydrogen chloride (Cl),chlorination of a saturated carbon,-133.0
CC1=CC2CCC1C2 + bromine (BrBr) → CC1(Br)C2CCC(C2)C1Br,addition of bromine to the C=C bond,-131.4
CC1=CC2CCC1C2 + chlorine (ClCl) → CC1=CC2CCC1C2Cl + hydrogen chloride (Cl),chlorination of a saturated carbon,-137.4
CC1=CC2CCC1C2 + hydrogen chloride (Cl) → CC1C2CCC(C2)C1Cl,addition of hydrogen chloride to the C=C bond,-73.8
CC1=CC2CCC1C2 + hydrogen chloride (Cl) → CC1(Cl)CC2CCC1C2,addition of hydrogen chloride to the C=C bond,-78.6
CC1=CC2CCC1C2 + hydrogen bromide (Br) → CC1C2CCC(C2)C1Br,addition of hydrogen bromide to the C=C bond,-81.9